A relaxed molecule: calculated positions (Å); atoms in the order of the SMILES, hydrogens last

atom	x (Å)	y (Å)	z (Å)
Si1	-1.424	0.936	-0.123
C2	-0.210	-0.510	-0.043
C3	1.152	-0.173	0.617
O4	2.110	-0.529	-0.371
O5	1.418	-1.525	-1.143
O6	0.155	-0.860	-1.370
H7	-1.793	1.262	1.269
H8	-0.743	2.083	-0.746
H9	-2.625	0.557	-0.883
H10	-0.641	-1.381	0.457
H11	1.290	-0.749	1.531
H12	1.308	0.888	0.808

Bonds of each atom but hydrogen, with their lengths:
Si1: C2 1.890, H7 1.477, H8 1.472, H9 1.471
C2: Si1 1.890, C3 1.551, O6 1.420, H10 1.093
C3: C2 1.551, O4 1.421, H11 1.089, H12 1.089
O4: C3 1.421, O5 1.438
O5: O4 1.438, O6 1.445
O6: C2 1.420, O5 1.445

SMILES: [SiH3][C@@H]1COOO1